Bond dissociation enthalpy by substituent, calculated (gas phase, 298.15 K, from a machine-learned potential, ±0.5 kcal/mol)

{"substituent": "trifluoromethoxy", "molecule": "OCC(O)(O)OC(F)(F)F", "product": "O[CH]C(O)(O)OC(F)(F)F + [H]", "bond_dissociation_enthalpy_kcal_per_mol": 99.1}
{"substituent": "4-methoxyphenyl", "molecule": "COc1ccc(C(O)(O)CO)cc1", "product": "COc1ccc(C(O)(O)[CH]O)cc1 + [H]", "bond_dissociation_enthalpy_kcal_per_mol": 97.3}
{"substituent": "dimethylamino", "molecule": "CN(C)C(O)(O)CO", "product": "CN(C)C(O)(O)[CH]O + [H]", "bond_dissociation_enthalpy_kcal_per_mol": 96.2}
{"substituent": "dihydroxyboryl", "molecule": "OCC(O)(O)B(O)O", "product": "O[CH]C(O)(O)B(O)O + [H]", "bond_dissociation_enthalpy_kcal_per_mol": 94.7}
{"substituent": "H", "molecule": "OCC(O)O", "product": "O[CH]C(O)O + [H]", "bond_dissociation_enthalpy_kcal_per_mol": 96.1}
{"substituent": "dimethylphosphino", "molecule": "CP(C)C(O)(O)CO", "product": "CP(C)C(O)(O)[CH]O + [H]", "bond_dissociation_enthalpy_kcal_per_mol": 93.7}

{"substituent": "2-thienyl", "molecule": "NC(=O)N1CC1c1cccs1", "product": "NC(=O)N1C[C]1c1cccs1 + [H]", "bond_dissociation_enthalpy_kcal_per_mol": 95.4}
{"substituent": "methylthio", "molecule": "CSC1CN1C(N)=O", "product": "CS[C]1CN1C(N)=O + [H]", "bond_dissociation_enthalpy_kcal_per_mol": 99.8}
{"substituent": "H", "molecule": "NC(=O)N1CC1", "product": "NC(=O)N1[CH]C1 + [H]", "bond_dissociation_enthalpy_kcal_per_mol": 104.8}
{"substituent": "4-cyanophenyl", "molecule": "N#Cc1ccc(C2CN2C(N)=O)cc1", "product": "N#Cc1ccc([C]2CN2C(N)=O)cc1 + [H]", "bond_dissociation_enthalpy_kcal_per_mol": 97.1}
{"substituent": "acetamido", "molecule": "CC(=O)NC1CN1C(N)=O", "product": "CC(=O)N[C]1CN1C(N)=O + [H]", "bond_dissociation_enthalpy_kcal_per_mol": 103.3}
{"substituent": "benzyl", "molecule": "NC(=O)N1CC1Cc1ccccc1", "product": "NC(=O)N1C[C]1Cc1ccccc1 + [H]", "bond_dissociation_enthalpy_kcal_per_mol": 105.1}

{"substituent": "tert-butyl", "molecule": "CC(C)(C)C1CCN(S(C)(=O)=O)CC1", "product": "CC(C)(C)C1[CH]CN(S(C)(=O)=O)CC1 + [H]", "bond_dissociation_enthalpy_kcal_per_mol": 100.2}
{"substituent": "cyano", "molecule": "CS(=O)(=O)N1CCC(C#N)CC1", "product": "CS(=O)(=O)N1C[CH]C(C#N)CC1 + [H]", "bond_dissociation_enthalpy_kcal_per_mol": 101.5}
{"substituent": "benzyl", "molecule": "CS(=O)(=O)N1CCC(Cc2ccccc2)CC1", "product": "CS(=O)(=O)N1C[CH]C(Cc2ccccc2)CC1 + [H]", "bond_dissociation_enthalpy_kcal_per_mol": 101.1}
{"substituent": "phenyl", "molecule": "CS(=O)(=O)N1CCC(c2ccccc2)CC1", "product": "CS(=O)(=O)N1C[CH]C(c2ccccc2)CC1 + [H]", "bond_dissociation_enthalpy_kcal_per_mol": 100.7}
{"substituent": "methylthio", "molecule": "CSC1CCN(S(C)(=O)=O)CC1", "product": "CSC1[CH]CN(S(C)(=O)=O)CC1 + [H]", "bond_dissociation_enthalpy_kcal_per_mol": 99.8}
{"substituent": "isopropyl", "molecule": "CC(C)C1CCN(S(C)(=O)=O)CC1", "product": "CC(C)C1[CH]CN(S(C)(=O)=O)CC1 + [H]", "bond_dissociation_enthalpy_kcal_per_mol": 100.6}
{"substituent": "chloro", "molecule": "CS(=O)(=O)N1CCC(Cl)CC1", "product": "CS(=O)(=O)N1C[CH]C(Cl)CC1 + [H]", "bond_dissociation_enthalpy_kcal_per_mol": 100.0}
{"substituent": "methylsulfonyl", "molecule": "CS(=O)(=O)C1CCN(S(C)(=O)=O)CC1", "product": "CS(=O)(=O)C1[CH]CN(S(C)(=O)=O)CC1 + [H]", "bond_dissociation_enthalpy_kcal_per_mol": 99.0}